Electron affinities of radicals (calculated, isolated molecules, 298.15 K, ±1.9 kJ/mol)

radical,anion,electron affinity (kJ/mol)
CC#CCCC[NH],CC#CCCC[NH-],82
CC#CCC[NH],CC#CCC[NH-],85
CC#CC[CH]S(C)=O,CC#CC[CH-]S(C)=O,158
[CH2]S(=O)CCC#CC,[CH2-]S(=O)CCC#CC,173